**Tautomeric equilibria, computed (gas phase, 298.15 K, from a machine-learned potential, ±2 kJ/mol)**

{"tautomer_a": "CC(=O)Nc1cscc1N(C)C", "tautomer_b": "CC(O)=Nc1cscc1N(C)C", "delta_h_a_to_b_kj_per_mol": 37.5, "delta_g_a_to_b_kj_per_mol": 43.5}
{"tautomer_a": "CC(=O)Nc1cscc1N(C)C", "tautomer_b": "C=C(O)Nc1cscc1N(C)C", "delta_h_a_to_b_kj_per_mol": 104.2, "delta_g_a_to_b_kj_per_mol": 106.5}
{"tautomer_a": "CC(=O)C1CCCSC1", "tautomer_b": "C=C(O)C1CCCSC1", "delta_h_a_to_b_kj_per_mol": 46.5, "delta_g_a_to_b_kj_per_mol": 49.1}
{"tautomer_a": "CC(=O)C1CCCSC1", "tautomer_b": "CC(O)=C1CCCSC1", "delta_h_a_to_b_kj_per_mol": 48.2, "delta_g_a_to_b_kj_per_mol": 48.1}